## Calculated conformers (gas phase, atoms numbered as in the SMILES, hydrogens last, machine-learned potential, ±0.4 kJ/mol)

### Nc1ccc([C@H]2C[C@@H]2CCl)cc1

| conformer | shape | relative energy (kJ/mol) |
| --- | --- | --- |
| 1 | H13-N1-C2-C3 158°; C4-C5-C6-C7 -31°; C7-C8-C9-Cl10 82° | 0.00 |
| 2 | H13-N1-C2-C3 27°; C4-C5-C6-C7 -130°; C7-C8-C9-Cl10 -151° | 0.03 |
| 3 | H13-N1-C2-C3 27°; C4-C5-C6-C7 52°; C7-C8-C9-Cl10 -36° | 6.21 |

### Nc1ccc([C@H]2C[C@H]2CO)cc1

| conformer | shape | relative energy (kJ/mol) |
| --- | --- | --- |
| 1 | H13-N1-C2-C3 27°; C4-C5-C6-C7 -163°; C7-C8-C9-O10 149°; C8-C9-O10-H23 -65° | 0.00 |
| 2 | H13-N1-C2-C3 -156°; C4-C5-C6-C7 37°; C7-C8-C9-O10 21°; C8-C9-O10-H23 67° | 4.45 |
| 3 | H13-N1-C2-C3 -156°; C4-C5-C6-C7 -138°; C7-C8-C9-O10 160°; C8-C9-O10-H23 178° | 6.38 |
| 4 | H13-N1-C2-C3 -156°; C4-C5-C6-C7 -148°; C7-C8-C9-O10 -83°; C8-C9-O10-H23 -179° | 9.24 |

### Nc1ccc([C@H]2C[C@@H]2CO)cc1

| conformer | shape | relative energy (kJ/mol) |
| --- | --- | --- |
| 1 | H13-N1-C2-C3 156°; C4-C5-C6-C7 -37°; C7-C8-C9-O10 -154°; C8-C9-O10-H23 47° | 0.00 |
| 2 | H13-N1-C2-C3 -156°; C4-C5-C6-C7 -37°; C7-C8-C9-O10 83°; C8-C9-O10-H23 -51° | 0.51 |
| 3 | H13-N1-C2-C3 -27°; C4-C5-C6-C7 53°; C7-C8-C9-O10 -151°; C8-C9-O10-H23 -175° | 5.03 |
| 4 | H13-N1-C2-C3 -157°; C4-C5-C6-C7 -130°; C7-C8-C9-O10 76°; C8-C9-O10-H23 55° | 6.79 |
| 5 | H13-N1-C2-C3 156°; C4-C5-C6-C7 -125°; C7-C8-C9-O10 83°; C8-C9-O10-H23 176° | 7.56 |

### Nc1ccc([C@H]2C[C@@H]2N)cc1

| conformer | shape | relative energy (kJ/mol) |
| --- | --- | --- |
| 1 | H12-N1-C2-C3 -27°; C4-C5-C6-C7 -128°; C7-C8-N9-H20 84° | 0.00 |
| 2 | H12-N1-C2-C3 156°; C4-C5-C6-C7 -128°; C7-C8-N9-H20 -48° | 7.56 |
| 3 | H12-N1-C2-C3 -27°; C4-C5-C6-C7 -133°; C7-C8-N9-H20 -143° | 7.77 |

### Nc1ccc([C@H]2C[C@H]2Oc2ccccc2)cc1

| conformer | shape | relative energy (kJ/mol) |
| --- | --- | --- |
| 1 | H18-N1-C2-C3 -27°; C4-C5-C6-C7 -22°; C7-C8-O9-C10 150°; C8-O9-C10-C11 -3° | 0.00 |
| 2 | H18-N1-C2-C3 -156°; C4-C5-C6-C7 158°; C7-C8-O9-C10 152°; C8-O9-C10-C11 -3° | 0.63 |
| 3 | H18-N1-C2-C3 157°; C4-C5-C6-C7 -135°; C7-C8-O9-C10 -82°; C8-O9-C10-C11 -178° | 6.55 |
| 4 | H18-N1-C2-C3 -156°; C4-C5-C6-C7 -134°; C7-C8-O9-C10 -80°; C8-O9-C10-C11 -178° | 6.82 |

### carboxycyclopropane, O=C(O)C1CC1

| conformer | shape | relative energy (kJ/mol) |
| --- | --- | --- |
| 1 | O1-C2-O3-H7 0°; O1-C2-C4-C5 -34° | 0.00 |
| 2 | O1-C2-O3-H7 0°; O1-C2-C4-C5 -146° | 4.17 |
| 3 | O1-C2-O3-H7 -180°; O1-C2-C4-C5 -145° | 31.53 |